# Calculated vibrations of c1cc2c(cn1)CCNCC2, C9H12N2 (gas phase, harmonic)

Frequencies (harmonic, cm-1): 99, 126, 235, 240, 320, 332, 373, 416, 452, 504, 541, 599, 617, 743, 769, 774, 822, 847, 859, 896, 944, 973, 981, 991, 1059, 1064, 1086, 1096, 1161, 1197, 1205, 1218, 1224, 1256, 1265, 1279, 1332, 1335, 1362, 1380, 1382, 1430, 1446, 1476, 1485, 1493, 1506, 1506, 1530, 1612, 1642, 2951, 2952, 3035, 3038, 3080, 3082, 3088, 3092, 3153, 3169, 3188, 3540
Zero-point energy: 125.6 kcal/mol
Entropy at 298.15 K (vibrations below 60 cm^-1 counted as 60): 380.2 J/(mol K)
Rotational constants (GHz): 2.255, 0.906, 0.692